**Bond dissociation enthalpies (calculated, gas phase, 298.15 K, from a machine-learned potential, ±2 kJ/mol)**

CN(C)CC(=O)NCCN:

{"bond": "C-N", "radicals_formed": "[CH3] (methyl radical) + C[N]CC(=O)NCCN", "bond_dissociation_enthalpy_kj_per_mol": 327}
{"bond": "C-N", "radicals_formed": "C[N]C + [CH2]C(=O)NCCN", "bond_dissociation_enthalpy_kj_per_mol": 324}
{"bond": "C-C", "radicals_formed": "[CH2]N(C)C + NCCN[C]=O", "bond_dissociation_enthalpy_kj_per_mol": 337}
{"bond": "C-N", "radicals_formed": "CN(C)C[C]=O + [NH]CCN", "bond_dissociation_enthalpy_kj_per_mol": 410}
{"bond": "C-N", "radicals_formed": "CN(C)CC([NH])=O + [CH2]CN", "bond_dissociation_enthalpy_kj_per_mol": 423}
{"bond": "C-C", "radicals_formed": "[CH2]NC(=O)CN(C)C + [CH2]N", "bond_dissociation_enthalpy_kj_per_mol": 321}
{"bond": "C-N", "radicals_formed": "[CH2]CNC(=O)CN(C)C + [NH2] (amino radical)", "bond_dissociation_enthalpy_kj_per_mol": 365}
{"bond": "C-H", "radicals_formed": "[CH2]N(C)CC(=O)NCCN + [H] (hydrogen atom)", "bond_dissociation_enthalpy_kj_per_mol": 395}
{"bond": "C-H", "radicals_formed": "CN(C)[CH]C(=O)NCCN + [H] (hydrogen atom)", "bond_dissociation_enthalpy_kj_per_mol": 373}
{"bond": "N-H", "radicals_formed": "CN(C)CC(=O)[N]CCN + [H] (hydrogen atom)", "bond_dissociation_enthalpy_kj_per_mol": 464}
{"bond": "C-H", "radicals_formed": "CN(C)CC(=O)N[CH]CN + [H] (hydrogen atom)", "bond_dissociation_enthalpy_kj_per_mol": 385}
{"bond": "C-H", "radicals_formed": "CN(C)CC(=O)NC[CH]N + [H] (hydrogen atom)", "bond_dissociation_enthalpy_kj_per_mol": 391}
{"bond": "N-H", "radicals_formed": "CN(C)CC(=O)NCC[NH] + [H] (hydrogen atom)", "bond_dissociation_enthalpy_kj_per_mol": 415}

CC(=O)OCC(=O)CCc1ccccc1:

{"bond": "C-C", "radicals_formed": "[CH3] (methyl radical) + O=[C]OCC(=O)CCc1ccccc1", "bond_dissociation_enthalpy_kj_per_mol": 400}
{"bond": "C-O", "radicals_formed": "C[C]=O (acetyl radical) + [O]CC(=O)CCc1ccccc1", "bond_dissociation_enthalpy_kj_per_mol": 418}
{"bond": "C-O", "radicals_formed": "CC([O])=O + [CH2]C(=O)CCc1ccccc1", "bond_dissociation_enthalpy_kj_per_mol": 343}
{"bond": "C-C", "radicals_formed": "[CH2]OC(C)=O + O=[C]CCc1ccccc1", "bond_dissociation_enthalpy_kj_per_mol": 345}
{"bond": "C-C", "radicals_formed": "CC(=O)OC[C]=O + [CH2]Cc1ccccc1", "bond_dissociation_enthalpy_kj_per_mol": 360}
{"bond": "C-C", "radicals_formed": "[CH2]C(=O)COC(C)=O + [CH2]c1ccccc1 (benzyl radical)", "bond_dissociation_enthalpy_kj_per_mol": 306}
{"bond": "C-C", "radicals_formed": "[CH2]CC(=O)COC(C)=O + [c]1ccccc1 (phenyl radical)", "bond_dissociation_enthalpy_kj_per_mol": 432}
{"bond": "C-H", "radicals_formed": "[CH2]C(=O)OCC(=O)CCc1ccccc1 + [H] (hydrogen atom)", "bond_dissociation_enthalpy_kj_per_mol": 413}
{"bond": "C-H", "radicals_formed": "CC(=O)O[CH]C(=O)CCc1ccccc1 + [H] (hydrogen atom)", "bond_dissociation_enthalpy_kj_per_mol": 383}
{"bond": "C-H", "radicals_formed": "CC(=O)OCC(=O)[CH]Cc1ccccc1 + [H] (hydrogen atom)", "bond_dissociation_enthalpy_kj_per_mol": 386}
{"bond": "C-H", "radicals_formed": "CC(=O)OCC(=O)C[CH]c1ccccc1 + [H] (hydrogen atom)", "bond_dissociation_enthalpy_kj_per_mol": 370}
{"bond": "C-H", "radicals_formed": "CC(=O)OCC(=O)CCc1[c]cccc1 + [H] (hydrogen atom)", "bond_dissociation_enthalpy_kj_per_mol": 475}
{"bond": "C-H", "radicals_formed": "CC(=O)OCC(=O)CCc1c[c]ccc1 + [H] (hydrogen atom)", "bond_dissociation_enthalpy_kj_per_mol": 471}
{"bond": "C-H", "radicals_formed": "CC(=O)OCC(=O)CCc1cc[c]cc1 + [H] (hydrogen atom)", "bond_dissociation_enthalpy_kj_per_mol": 472}

CSCC(=O)OCNC(C)=O:

{"bond": "C-S", "radicals_formed": "[CH3] (methyl radical) + CC(=O)NCOC(=O)C[S]", "bond_dissociation_enthalpy_kj_per_mol": 314}
{"bond": "C-S", "radicals_formed": "C[S] + [CH2]C(=O)OCNC(C)=O", "bond_dissociation_enthalpy_kj_per_mol": 285}
{"bond": "C-C", "radicals_formed": "[CH2]SC + CC(=O)NCO[C]=O", "bond_dissociation_enthalpy_kj_per_mol": 357}
{"bond": "C-O", "radicals_formed": "CSC[C]=O + CC(=O)NC[O]", "bond_dissociation_enthalpy_kj_per_mol": 420}
{"bond": "C-O", "radicals_formed": "CSCC([O])=O + [CH2]NC(C)=O", "bond_dissociation_enthalpy_kj_per_mol": 351}
{"bond": "C-N", "radicals_formed": "[CH2]OC(=O)CSC + CC([NH])=O", "bond_dissociation_enthalpy_kj_per_mol": 414}
{"bond": "C-N", "radicals_formed": "CSCC(=O)OC[NH] + C[C]=O (acetyl radical)", "bond_dissociation_enthalpy_kj_per_mol": 411}
{"bond": "C-C", "radicals_formed": "CSCC(=O)OCN[C]=O + [CH3] (methyl radical)", "bond_dissociation_enthalpy_kj_per_mol": 373}
{"bond": "C-H", "radicals_formed": "[CH2]SCC(=O)OCNC(C)=O + [H] (hydrogen atom)", "bond_dissociation_enthalpy_kj_per_mol": 393}
{"bond": "C-H", "radicals_formed": "CS[CH]C(=O)OCNC(C)=O + [H] (hydrogen atom)", "bond_dissociation_enthalpy_kj_per_mol": 357}
{"bond": "C-H", "radicals_formed": "CSCC(=O)O[CH]NC(C)=O + [H] (hydrogen atom)", "bond_dissociation_enthalpy_kj_per_mol": 414}
{"bond": "N-H", "radicals_formed": "CSCC(=O)OC[N]C(C)=O + [H] (hydrogen atom)", "bond_dissociation_enthalpy_kj_per_mol": 463}
{"bond": "C-H", "radicals_formed": "[CH2]C(=O)NCOC(=O)CSC + [H] (hydrogen atom)", "bond_dissociation_enthalpy_kj_per_mol": 412}

COCC(=O)N(C)CS(C)(=O)=O:

{"bond": "C-O", "radicals_formed": "[CH3] (methyl radical) + CN(CS(C)(=O)=O)C(=O)C[O]", "bond_dissociation_enthalpy_kj_per_mol": 354}
{"bond": "C-O", "radicals_formed": "C[O] (methoxy radical) + [CH2]C(=O)N(C)CS(C)(=O)=O", "bond_dissociation_enthalpy_kj_per_mol": 335}
{"bond": "C-C", "radicals_formed": "[CH2]OC + CN([C]=O)CS(C)(=O)=O", "bond_dissociation_enthalpy_kj_per_mol": 343}
{"bond": "C-N", "radicals_formed": "COC[C]=O + C[N]CS(C)(=O)=O", "bond_dissociation_enthalpy_kj_per_mol": 383}
{"bond": "C-N", "radicals_formed": "COCC(=O)[N]CS(C)(=O)=O + [CH3] (methyl radical)", "bond_dissociation_enthalpy_kj_per_mol": 392}
{"bond": "C-N", "radicals_formed": "C[N]C(=O)COC + [CH2]S(C)(=O)=O", "bond_dissociation_enthalpy_kj_per_mol": 392}
{"bond": "C-S", "radicals_formed": "[CH2]N(C)C(=O)COC + C[S](=O)=O", "bond_dissociation_enthalpy_kj_per_mol": 273}
{"bond": "C-S", "radicals_formed": "COCC(=O)N(C)C[S](=O)=O + [CH3] (methyl radical)", "bond_dissociation_enthalpy_kj_per_mol": 297}
{"bond": "C-H", "radicals_formed": "[CH2]OCC(=O)N(C)CS(C)(=O)=O + [H] (hydrogen atom)", "bond_dissociation_enthalpy_kj_per_mol": 405}
{"bond": "C-H", "radicals_formed": "CO[CH]C(=O)N(C)CS(C)(=O)=O + [H] (hydrogen atom)", "bond_dissociation_enthalpy_kj_per_mol": 373}
{"bond": "C-H", "radicals_formed": "[CH2]N(CS(C)(=O)=O)C(=O)COC + [H] (hydrogen atom)", "bond_dissociation_enthalpy_kj_per_mol": 398}
{"bond": "C-H", "radicals_formed": "COCC(=O)N(C)[CH]S(C)(=O)=O + [H] (hydrogen atom)", "bond_dissociation_enthalpy_kj_per_mol": 405}
{"bond": "C-H", "radicals_formed": "[CH2]S(=O)(=O)CN(C)C(=O)COC + [H] (hydrogen atom)", "bond_dissociation_enthalpy_kj_per_mol": 436}